# Bonds broken and formed, calculated (gas phase, 298.15 K, bond dissociation enthalpies in kJ/mol, ±2 kJ/mol)

C=CC(OCC=CC(=O)O)OC(C)=O + water, O -> acetic acid, CC(=O)O + C=CC(O)OCC=CC(=O)O: ΔH 6.5 kJ/mol
  broken: C-O in C=CC(OCC=CC(=O)O)OC(C)=O 410.2, O-H in water, O 496.4
  formed: C-O in acetic acid, CC(=O)O 457.5, O-H in C=CC(O)OCC=CC(=O)O 442.6

C=CCCC(O)CO + ammonia, N -> C=CCCN + ethylene glycol, OCCO: ΔH 56.8 kJ/mol
  broken: C-C in C=CCCC(O)CO 364.0, N-H in ammonia, N 448.6
  formed: C-N in C=CCCN 361.1, C-H in ethylene glycol, OCCO 394.7